Molecules in contact, calculated (gas phase, best geometry found, against the relaxed molecules far apart, machine-learned potential, ±0.4 kJ/mol)

pair: energy gained on contact (kJ/mol); closest contact
C[C@@H](O)C(N)=O with uracil, O=c1cc[nH]c(=O)[nH]1: 58.0; O···H 1.81 Å